Isomers (calculated, isolated molecules, 298.15 K, from a machine-learned potential, ±1.5 kJ/mol)

C14H20N4O4S

{"isomer": "CC(C)(O)Cc1ncnc(C(=O)N[C@H]2C[C@H]3COCS[C@@H]3O2)n1", "enthalpy_above_the_lowest_of_these_kj_per_mol": 22}
{"isomer": "CC(C)(O)Cc1ncnc(C(=O)N[C@H]2C[C@@H]3COCS[C@H]3O2)n1", "enthalpy_above_the_lowest_of_these_kj_per_mol": 26}
{"isomer": "CC(C)(O)Cc1ncnc(C(=O)N[C@H]2C[C@@H]3COCS[C@@H]3O2)n1", "enthalpy_above_the_lowest_of_these_kj_per_mol": 11}
{"isomer": "CC(C)(O)Cc1ncnc(C(=O)N[C@H]2C[C@H]3COCS[C@H]3O2)n1", "enthalpy_above_the_lowest_of_these_kj_per_mol": 0}

C5H10F2O

{"isomer": "OC[C@H](CF)CCF", "enthalpy_above_the_lowest_of_these_kj_per_mol": 53}
{"isomer": "CC[C@H](O)CC(F)F", "enthalpy_above_the_lowest_of_these_kj_per_mol": 0}

C8H12F3NS

{"isomer": "FC(F)(F)N1CC[C@H]2CSCC[C@@H]21", "enthalpy_above_the_lowest_of_these_kj_per_mol": 1}
{"isomer": "FC(F)(F)[C@H]1CSC[C@H]2NCC[C@@H]21", "enthalpy_above_the_lowest_of_these_kj_per_mol": 10}
{"isomer": "C=C[C@H](S/C=C/C(F)(F)F)N(C)C", "enthalpy_above_the_lowest_of_these_kj_per_mol": 185}
{"isomer": "FC(F)(F)[C@]12CCS[C@H]1CCCN2", "enthalpy_above_the_lowest_of_these_kj_per_mol": 4}
{"isomer": "FC(F)(F)[C@H]1C[C@@H]2CCCS[C@@H]2N1", "enthalpy_above_the_lowest_of_these_kj_per_mol": 0}